# Conformers, computed (isolated molecules, atoms numbered as in the SMILES, hydrogens last, ±0.4 kJ/mol)

## CSCNCC=O

{"conformer": "1", "shape": "C1-S2-C3-N4 -63°; S2-C3-N4-C5 -57°; C3-N4-C5-C6 147°; N4-C5-C6-O7 -11°", "relative_energy_kj_per_mol": 0.00}
{"conformer": "2", "shape": "C1-S2-C3-N4 -63°; S2-C3-N4-C5 -74°; C3-N4-C5-C6 -73°; N4-C5-C6-O7 -5°", "relative_energy_kj_per_mol": 4.75}
{"conformer": "3", "shape": "C1-S2-C3-N4 65°; S2-C3-N4-C5 -178°; C3-N4-C5-C6 -71°; N4-C5-C6-O7 -6°", "relative_energy_kj_per_mol": 8.49}
{"conformer": "4", "shape": "C1-S2-C3-N4 175°; S2-C3-N4-C5 -65°; C3-N4-C5-C6 156°; N4-C5-C6-O7 -10°", "relative_energy_kj_per_mol": 10.38}
{"conformer": "5", "shape": "C1-S2-C3-N4 -82°; S2-C3-N4-C5 166°; C3-N4-C5-C6 -73°; N4-C5-C6-O7 -7°", "relative_energy_kj_per_mol": 14.79}

## CSCNCN

{"conformer": "1", "shape": "C1-S2-C3-N4 -62°; S2-C3-N4-C5 -56°; C3-N4-C5-N6 87°; N4-C5-N6-H15 -79°", "relative_energy_kj_per_mol": 0.00}
{"conformer": "2", "shape": "C1-S2-C3-N4 172°; S2-C3-N4-C5 70°; C3-N4-C5-N6 -71°; N4-C5-N6-H15 -61°", "relative_energy_kj_per_mol": 5.51}
{"conformer": "3", "shape": "C1-S2-C3-N4 61°; S2-C3-N4-C5 73°; C3-N4-C5-N6 -95°; N4-C5-N6-H15 61°", "relative_energy_kj_per_mol": 6.73}
{"conformer": "4", "shape": "C1-S2-C3-N4 -64°; S2-C3-N4-C5 -178°; C3-N4-C5-N6 -177°; N4-C5-N6-H15 -69°", "relative_energy_kj_per_mol": 7.14}
{"conformer": "5", "shape": "C1-S2-C3-N4 -66°; S2-C3-N4-C5 178°; C3-N4-C5-N6 -80°; N4-C5-N6-H15 70°", "relative_energy_kj_per_mol": 7.38}